## Deprotonation enthalpies, calculated (gas phase, 298.15 K, ±0.6 kcal/mol)

### CS(=O)c1cccc(OP(=O)(O)O)c1

{"ion_formed": "CS(=O)c1cccc(OP(=O)([O-])O)c1", "atom": "O", "deprotonation_enthalpy_kcal_per_mol": 315.1}
{"ion_formed": "[CH2-]S(=O)c1cccc(OP(=O)(O)O)c1", "atom": "C", "deprotonation_enthalpy_kcal_per_mol": 363.7}

### N#CCc1cccc(OP(=O)(O)O)c1

{"ion_formed": "N#CCc1cccc(OP(=O)([O-])O)c1", "atom": "O", "deprotonation_enthalpy_kcal_per_mol": 316.7}
{"ion_formed": "N#C[CH-]c1cccc(OP(=O)(O)O)c1", "atom": "C", "deprotonation_enthalpy_kcal_per_mol": 340.8}

### NC(=O)c1cccc(OP(=O)(O)O)c1

{"ion_formed": "NC(=O)c1cccc(OP(=O)([O-])O)c1", "atom": "O", "deprotonation_enthalpy_kcal_per_mol": 316.4}
{"ion_formed": "[NH-]C(=O)c1cccc(OP(=O)(O)O)c1", "atom": "N", "deprotonation_enthalpy_kcal_per_mol": 347.6}

### NCc1cccc(OP(=O)(O)O)c1

{"ion_formed": "NCc1cccc(OP(=O)([O-])O)c1", "atom": "O", "deprotonation_enthalpy_kcal_per_mol": 321.2}